Bonds broken and formed, computed (gas phase, 298.15 K, bond dissociation enthalpies in kJ/mol, machine-learned potential, ±1.9 kJ/mol)

CCC(Cl)CCl + bromine (BrBr) → ClCC(Cl)CBr + bromomethane (CBr): ΔH -14.4 kJ/mol
  broken: C-C in CCC(Cl)CCl 377.6, Br-Br in bromine (BrBr) 192.5
  formed: C-Br in ClCC(Cl)CBr 291.0, C-Br in bromomethane (CBr) 293.5